# Enthalpies of homolysis (calculated, gas phase, 298.15 K, from a machine-learned potential, ±0.5 kcal/mol)

## Nc1ccc(C=CBr)cc1

| bond | radicals formed | enthalpy of homolysis (kcal/mol) |
| --- | --- | --- |
| C-Br | [CH]=Cc1ccc(N)cc1 + bromine atom ([Br]) | 80.1 |
| N-H | [NH]c1ccc(C=CBr)cc1 + hydrogen atom ([H]) | 89.1 |
| C-H | Nc1ccc([C]=CBr)cc1 + hydrogen atom ([H]) | 100.3 |
| C-N | amino radical ([NH2]) + BrC=Cc1cc[c]cc1 | 104.9 |
| C-H | Nc1ccc(C=[C]Br)cc1 + hydrogen atom ([H]) | 108.4 |
| C-H | Nc1c[c]c(C=CBr)cc1 + hydrogen atom ([H]) | 111.9 |
| C-H | Nc1[c]cc(C=CBr)cc1 + hydrogen atom ([H]) | 113.2 |
| C-C | Nc1cc[c]cc1 + [CH]=CBr | 116.4 |

## Nc1ccc(C=CC2CC2)cc1

| bond | radicals formed | enthalpy of homolysis (kcal/mol) |
| --- | --- | --- |
| N-H | [NH]c1ccc(C=CC2CC2)cc1 + hydrogen atom ([H]) | 88.3 |
| C-H | Nc1ccc(C=C[C]2CC2)cc1 + hydrogen atom ([H]) | 89.7 |
| C-H | Nc1ccc([C]=CC2CC2)cc1 + hydrogen atom ([H]) | 102.9 |
| C-N | amino radical ([NH2]) + [c]1ccc(C=CC2CC2)cc1 | 104.3 |
| C-H | Nc1ccc(C=[C]C2CC2)cc1 + hydrogen atom ([H]) | 106.3 |
| C-H | Nc1ccc(C=CC2[CH]C2)cc1 + hydrogen atom ([H]) | 107.0 |
| C-C | [CH]=Cc1ccc(N)cc1 + [CH]1CC1 | 109.8 |
| C-H | Nc1c[c]c(C=CC2CC2)cc1 + hydrogen atom ([H]) | 111.4 |
| C-H | Nc1[c]cc(C=CC2CC2)cc1 + hydrogen atom ([H]) | 113.0 |
| C-C | Nc1cc[c]cc1 + [CH]=CC1CC1 | 116.8 |

## Nc1ccc(C=CC=O)cc1

| bond | radicals formed | enthalpy of homolysis (kcal/mol) |
| --- | --- | --- |
| N-H | [NH]c1ccc(C=CC=O)cc1 + hydrogen atom ([H]) | 90.2 |
| C-H | Nc1ccc(C=C[C]=O)cc1 + hydrogen atom ([H]) | 90.3 |
| C-C | [CH]=Cc1ccc(N)cc1 + formyl radical ([CH]=O) | 99.5 |
| C-H | Nc1ccc([C]=CC=O)cc1 + hydrogen atom ([H]) | 104.8 |
| C-N | amino radical ([NH2]) + O=CC=Cc1cc[c]cc1 | 105.7 |
| C-H | Nc1ccc(C=[C]C=O)cc1 + hydrogen atom ([H]) | 112.6 |
| C-H | Nc1c[c]c(C=CC=O)cc1 + hydrogen atom ([H]) | 113.0 |
| C-H | Nc1[c]cc(C=CC=O)cc1 + hydrogen atom ([H]) | 113.6 |
| C-C | Nc1cc[c]cc1 + [CH]=CC=O | 121.0 |